## Deprotonation enthalpies of C=C(C)CC=NO (computed, gas phase, 298.15 K, machine-learned potential, ±1.8 kJ/mol)

ion formed	atom	deprotonation enthalpy (kJ/mol)
C=C(C)CC=N[O-]	O	1506